Bond dissociation enthalpy by substituent (computed, isolated molecules, 298.15 K, from a machine-learned potential, ±0.5 kcal/mol)

substituent: molecule | product | bond dissociation enthalpy (kcal/mol)
H: CCCc1ccc([N+](=O)[O-])cc1 | C[CH]Cc1ccc([N+](=O)[O-])cc1 + [H] | 99.2
amino: NCCCc1ccc([N+](=O)[O-])cc1 | NC[CH]Cc1ccc([N+](=O)[O-])cc1 + [H] | 99.5
dimethylamino: CN(C)CCCc1ccc([N+](=O)[O-])cc1 | CN(C)C[CH]Cc1ccc([N+](=O)[O-])cc1 + [H] | 99.0
carbamoyl: NC(=O)CCCc1ccc([N+](=O)[O-])cc1 | NC(=O)C[CH]Cc1ccc([N+](=O)[O-])cc1 + [H] | 99.4
formyl: O=CCCCc1ccc([N+](=O)[O-])cc1 | O=CC[CH]Cc1ccc([N+](=O)[O-])cc1 + [H] | 99.2